Computed enthalpies of isomers (isolated molecules, 298.15 K):

**C6H13N3O2 (±0.9 kJ/mol)**

isomer: enthalpy above the lowest of these (kJ/mol)
CN(C)CC(=O)O/N=C/CN: 0
CN(C)CC(=O)O/N=C\CN: 4

**C17H29FN2O3S (±4 kJ/mol)**

CC(C)(C)[C@@H](N)/C=C/[C@@H]1[C@H](C(=O)O)CN[C@]2(CO)CC[C@H](F)S[C@@H]12: 0
CS(=O)(=O)[C@@H]1CC[C@@H]2C[C@]3(CN)C[C@H](/C=N/O)[C@H](F)C[C@H]3CC[C@H]21: 163

**C5H2ClNS (±1.5 kJ/mol)**

N#Cc1cscc1Cl: 0
N#Cc1ccc(Cl)s1: 10
C#Cc1nc(Cl)cs1: 140